## Computed acidities (gas phase, 298.15 K, from a machine-learned potential, ±1.8 kJ/mol)

### CC(Cl)CC(=O)O

ion formed: atom | deprotonation enthalpy (kJ/mol)
- CC(Cl)CC(=O)[O-]: O | 1411

### O=CCP(=O)(O)O

- O=CCP(=O)([O-])O: O | 1354

### CC(=O)Nc1cccc(OC(C)=O)n1

- CC(=O)[N-]c1cccc(OC(C)=O)n1: N | 1439
- [CH2-]C(=O)Oc1cccc(NC(C)=O)n1: C | 1496
- [CH2-]C(=O)Nc1cccc(OC(C)=O)n1: C | 1507